Bond dissociation enthalpy by substituent, computed (gas phase, 298.15 K, ±0.6 kcal/mol)

substituent: molecule | product | bond dissociation enthalpy (kcal/mol)
- tert-butyl: CN(C)c1cncc(C(C)(C)C)c1 | CN(C)c1[c]c(C(C)(C)C)cnc1 + [H] | 109.5
- dimethylamino: CN(C)c1cncc(N(C)C)c1 | CN(C)c1[c]c(N(C)C)cnc1 + [H] | 109.8
- methylthio: CSc1cncc(N(C)C)c1 | CSc1[c]c(N(C)C)cnc1 + [H] | 109.8
- isopropyl: CC(C)c1cncc(N(C)C)c1 | CC(C)c1[c]c(N(C)C)cnc1 + [H] | 110.2
- cyclopropyl: CN(C)c1cncc(C2CC2)c1 | CN(C)c1[c]c(C2CC2)cnc1 + [H] | 110.4
- vinyl: C=Cc1cncc(N(C)C)c1 | C=Cc1[c]c(N(C)C)cnc1 + [H] | 110.6
- ethyl: CCc1cncc(N(C)C)c1 | CCc1[c]c(N(C)C)cnc1 + [H] | 110.6
- methyl: Cc1cncc(N(C)C)c1 | Cc1[c]c(N(C)C)cnc1 + [H] | 110.6
- H: 3-dimethylaminopyridine (CN(C)c1cccnc1) | CN(C)c1[c]ccnc1 + [H] | 110.7
- carbamoyl: CN(C)c1cncc(C(N)=O)c1 | CN(C)c1[c]c(C(N)=O)cnc1 + [H] | 110.8
- phenyl: CN(C)c1cncc(-c2ccccc2)c1 | CN(C)c1[c]c(-c2ccccc2)cnc1 + [H] | 110.9
- aminomethyl: CN(C)c1cncc(CN)c1 | CN(C)c1[c]c(CN)cnc1 + [H] | 111.0
- acetoxy: CC(=O)Oc1cncc(N(C)C)c1 | CC(=O)Oc1[c]c(N(C)C)cnc1 + [H] | 111.2
- benzyl: CN(C)c1cncc(Cc2ccccc2)c1 | CN(C)c1[c]c(Cc2ccccc2)cnc1 + [H] | 111.2
- acetyl: CC(=O)c1cncc(N(C)C)c1 | CC(=O)c1[c]c(N(C)C)cnc1 + [H] | 111.3
- acetamido: CC(=O)Nc1cncc(N(C)C)c1 | CC(=O)Nc1[c]c(N(C)C)cnc1 + [H] | 111.3
- methoxy: COc1cncc(N(C)C)c1 | COc1[c]c(N(C)C)cnc1 + [H] | 111.4
- mercapto: CN(C)c1cncc(S)c1 | CN(C)c1[c]c(S)cnc1 + [H] | 111.5
- amino: CN(C)c1cncc(N)c1 | CN(C)c1[c]c(N)cnc1 + [H] | 111.6
- hydroxymethyl: CN(C)c1cncc(CO)c1 | CN(C)c1[c]c(CO)cnc1 + [H] | 111.6
- ethynyl: C#Cc1cncc(N(C)C)c1 | C#Cc1[c]c(N(C)C)cnc1 + [H] | 112.2
- bromo: CN(C)c1cncc(Br)c1 | CN(C)c1[c]c(Br)cnc1 + [H] | 112.3
- trifluoromethyl: CN(C)c1cncc(C(F)(F)F)c1 | CN(C)c1[c]c(C(F)(F)F)cnc1 + [H] | 112.3
- methoxycarbonyl: COC(=O)c1cncc(N(C)C)c1 | COC(=O)c1[c]c(N(C)C)cnc1 + [H] | 112.5
- carboxy: CN(C)c1cncc(C(=O)O)c1 | CN(C)c1[c]c(C(=O)O)cnc1 + [H] | 112.5
- hydroxy: CN(C)c1cncc(O)c1 | CN(C)c1[c]c(O)cnc1 + [H] | 112.6
- methylsulfonyl: CN(C)c1cncc(S(C)(=O)=O)c1 | CN(C)c1[c]c(S(C)(=O)=O)cnc1 + [H] | 112.7
- formyl: CN(C)c1cncc(C=O)c1 | CN(C)c1[c]c(C=O)cnc1 + [H] | 112.7
- chloro: CN(C)c1cncc(Cl)c1 | CN(C)c1[c]c(Cl)cnc1 + [H] | 112.8
- cyano: CN(C)c1cncc(C#N)c1 | CN(C)c1[c]c(C#N)cnc1 + [H] | 112.8
- fluoro: CN(C)c1cncc(F)c1 | CN(C)c1[c]c(F)cnc1 + [H] | 113.8
- nitro: CN(C)c1cncc([N+](=O)[O-])c1 | CN(C)c1[c]c([N+](=O)[O-])cnc1 + [H] | 114.1

- acetamido: CC(=O)Nc1cccc(S(=O)(=O)NCN)c1 | CC(=O)Nc1cc[c]c(S(=O)(=O)NCN)c1 + [H] | 113.5
- acetyl: CC(=O)c1cccc(S(=O)(=O)NCN)c1 | CC(=O)c1cc[c]c(S(=O)(=O)NCN)c1 + [H] | 114.3
- formyl: NCNS(=O)(=O)c1cccc(C=O)c1 | NCNS(=O)(=O)c1[c]ccc(C=O)c1 + [H] | 114.4
- aminomethyl: NCNS(=O)(=O)c1cccc(CN)c1 | NCNS(=O)(=O)c1[c]ccc(CN)c1 + [H] | 114.4
- methoxycarbonyl: COC(=O)c1cccc(S(=O)(=O)NCN)c1 | COC(=O)c1cc[c]c(S(=O)(=O)NCN)c1 + [H] | 114.4
- carbamoyl: NCNS(=O)(=O)c1cccc(C(N)=O)c1 | NCNS(=O)(=O)c1[c]ccc(C(N)=O)c1 + [H] | 114.5
- carboxy: NCNS(=O)(=O)c1cccc(C(=O)O)c1 | NCNS(=O)(=O)c1[c]ccc(C(=O)O)c1 + [H] | 114.5
- tert-butyl: CC(C)(C)c1cccc(S(=O)(=O)NCN)c1 | CC(C)(C)c1cc[c]c(S(=O)(=O)NCN)c1 + [H] | 114.5
- methyl: Cc1cccc(S(=O)(=O)NCN)c1 | Cc1cc[c]c(S(=O)(=O)NCN)c1 + [H] | 114.5
- ethyl: CCc1cccc(S(=O)(=O)NCN)c1 | CCc1cc[c]c(S(=O)(=O)NCN)c1 + [H] | 114.5
- isopropyl: CC(C)c1cccc(S(=O)(=O)NCN)c1 | CC(C)c1cc[c]c(S(=O)(=O)NCN)c1 + [H] | 114.5
- H: NCNS(=O)(=O)c1ccccc1 | NCNS(=O)(=O)c1[c]cccc1 + [H] | 114.6
- vinyl: C=Cc1cccc(S(=O)(=O)NCN)c1 | C=Cc1cc[c]c(S(=O)(=O)NCN)c1 + [H] | 114.6
- ethynyl: C#Cc1cccc(S(=O)(=O)NCN)c1 | C#Cc1cc[c]c(S(=O)(=O)NCN)c1 + [H] | 114.6
- phenyl: NCNS(=O)(=O)c1cccc(-c2ccccc2)c1 | NCNS(=O)(=O)c1[c]ccc(-c2ccccc2)c1 + [H] | 114.6
- cyclopropyl: NCNS(=O)(=O)c1cccc(C2CC2)c1 | NCNS(=O)(=O)c1[c]ccc(C2CC2)c1 + [H] | 114.7
- hydroxymethyl: NCNS(=O)(=O)c1cccc(CO)c1 | NCNS(=O)(=O)c1[c]ccc(CO)c1 + [H] | 114.7
- trifluoromethyl: NCNS(=O)(=O)c1cccc(C(F)(F)F)c1 | NCNS(=O)(=O)c1[c]ccc(C(F)(F)F)c1 + [H] | 114.7
- nitro: NCNS(=O)(=O)c1cccc([N+](=O)[O-])c1 | NCNS(=O)(=O)c1[c]ccc([N+](=O)[O-])c1 + [H] | 114.8
- methylsulfonyl: CS(=O)(=O)c1cccc(S(=O)(=O)NCN)c1 | CS(=O)(=O)c1cc[c]c(S(=O)(=O)NCN)c1 + [H] | 114.8
- mercapto: NCNS(=O)(=O)c1cccc(S)c1 | NCNS(=O)(=O)c1[c]ccc(S)c1 + [H] | 114.9
- cyano: N#Cc1cccc(S(=O)(=O)NCN)c1 | N#Cc1cc[c]c(S(=O)(=O)NCN)c1 + [H] | 114.9
- bromo: NCNS(=O)(=O)c1cccc(Br)c1 | NCNS(=O)(=O)c1[c]ccc(Br)c1 + [H] | 115.0
- methylthio: CSc1cccc(S(=O)(=O)NCN)c1 | CSc1cc[c]c(S(=O)(=O)NCN)c1 + [H] | 115.0
- chloro: NCNS(=O)(=O)c1cccc(Cl)c1 | NCNS(=O)(=O)c1[c]ccc(Cl)c1 + [H] | 115.0
- fluoro: NCNS(=O)(=O)c1cccc(F)c1 | NCNS(=O)(=O)c1[c]ccc(F)c1 + [H] | 115.2
- hydroxy: NCNS(=O)(=O)c1cccc(O)c1 | NCNS(=O)(=O)c1[c]ccc(O)c1 + [H] | 115.2
- methoxy: COc1cccc(S(=O)(=O)NCN)c1 | COc1cc[c]c(S(=O)(=O)NCN)c1 + [H] | 115.2
- dimethylamino: CN(C)c1cccc(S(=O)(=O)NCN)c1 | CN(C)c1cc[c]c(S(=O)(=O)NCN)c1 + [H] | 115.3
- amino: NCNS(=O)(=O)c1cccc(N)c1 | NCNS(=O)(=O)c1[c]ccc(N)c1 + [H] | 115.5
- acetoxy: CC(=O)Oc1cccc(S(=O)(=O)NCN)c1 | CC(=O)Oc1cc[c]c(S(=O)(=O)NCN)c1 + [H] | 115.8

- tert-butyl: CC(C)(C)C1C=C(c2ccco2)C1 | CC(C)(C)C1[C]=C(c2ccco2)C1 + [H] | 112.3
- 4-methoxyphenyl: COc1ccc(C2C=C(c3ccco3)C2)cc1 | COc1ccc(C2[C]=C(c3ccco3)C2)cc1 + [H] | 112.7
- 4-methylphenyl: Cc1ccc(C2C=C(c3ccco3)C2)cc1 | Cc1ccc(C2[C]=C(c3ccco3)C2)cc1 + [H] | 112.8
- H: C1=C(c2ccco2)CC1 | [C]1=C(c2ccco2)CC1 + [H] | 112.8
- propargyl: C#CCC1C=C(c2ccco2)C1 | C#CCC1[C]=C(c2ccco2)C1 + [H] | 112.9
- carbamoyl: NC(=O)C1C=C(c2ccco2)C1 | NC(=O)C1[C]=C(c2ccco2)C1 + [H] | 113.0
- 4-chlorophenyl: Clc1ccc(C2C=C(c3ccco3)C2)cc1 | Clc1ccc(C2[C]=C(c3ccco3)C2)cc1 + [H] | 113.0
- 4-pyridyl: C1=C(c2ccco2)CC1c1ccncc1 | [C]1=C(c2ccco2)CC1c1ccncc1 + [H] | 113.2
- methoxycarbonyl: COC(=O)C1C=C(c2ccco2)C1 | COC(=O)C1[C]=C(c2ccco2)C1 + [H] | 113.8
- mercapto: SC1C=C(c2ccco2)C1 | SC1[C]=C(c2ccco2)C1 + [H] | 114.0
- acetoxy: CC(=O)OC1C=C(c2ccco2)C1 | CC(=O)OC1[C]=C(c2ccco2)C1 + [H] | 114.3
- methylsulfonyl: CS(=O)(=O)C1C=C(c2ccco2)C1 | CS(=O)(=O)C1[C]=C(c2ccco2)C1 + [H] | 114.4